**Computed bond dissociation enthalpy by substituent (isolated molecules, 298.15 K, ±0.5 kcal/mol)**

| substituent | molecule | product | bond dissociation enthalpy (kcal/mol) |
| --- | --- | --- | --- |
| H | C=CCOC(=O)CC#CC | C=[C]COC(=O)CC#CC + [H] | 109.2 |
| fluoro | C=CC(F)OC(=O)CC#CC | C=[C]C(F)OC(=O)CC#CC + [H] | 111.7 |
| bromo | C=CC(Br)OC(=O)CC#CC | C=[C]C(Br)OC(=O)CC#CC + [H] | 108.9 |
| formyl | C=CC(C=O)OC(=O)CC#CC | C=[C]C(C=O)OC(=O)CC#CC + [H] | 110.4 |
| hydroxymethyl | C=CC(CO)OC(=O)CC#CC | C=[C]C(CO)OC(=O)CC#CC + [H] | 109.8 |
| acetamido | C=CC(NC(C)=O)OC(=O)CC#CC | C=[C]C(NC(C)=O)OC(=O)CC#CC + [H] | 109.9 |